## Enthalpies of homolysis (calculated, gas phase, 298.15 K, some bonds left out, ±2 kJ/mol)

### C=CC1CCCNC1C(C)C

bond: radicals formed; enthalpy of homolysis (kJ/mol)
C-C: [CH]=C + CC(C)C1[CH]CCCN1; 422.1
C-C: C=CC1[CH]NCCC1 + C[CH]C; 335.8
C-C: C=CC1CCCNC1[CH]C + [CH3]; 367.1
C-H: [CH]=CC1CCCNC1C(C)C + [H]; 465.8
C-H: C=[C]C1CCCNC1C(C)C + [H]; 450.6
C-H: C=C[C]1CCCNC1C(C)C + [H]; 356.4
C-H: C=CC1[CH]CCNC1C(C)C + [H]; 416.4
C-H: C=CC1C[CH]CNC1C(C)C + [H]; 420.2
C-H: C=CC1CC[CH]NC1C(C)C + [H]; 384.4
N-H: C=CC1CCC[N]C1C(C)C + [H]; 394.1
C-H: C=CC1CCCN[C]1C(C)C + [H]; 381.1
C-H: C=CC1CCCNC1[C](C)C + [H]; 406.3
C-H: [CH2]C(C)C1NCCCC1C=C + [H]; 421.1

### C=CC1CCCc2[nH]nnc21

C-C: [CH]=C + [CH]1CCCc2[nH]nnc21; 378.2
C-H: [CH]=CC1CCCc2[nH]nnc21 + [H]; 464.8
C-H: C=[C]C1CCCc2[nH]nnc21 + [H]; 452.2
C-H: C=C[C]1CCCc2[nH]nnc21 + [H]; 323.1
C-H: C=CC1[CH]CCc2[nH]nnc21 + [H]; 418.3
C-H: C=CC1C[CH]Cc2[nH]nnc21 + [H]; 416.6
C-H: C=CC1CC[CH]c2[nH]nnc21 + [H]; 366.3
N-H: C=CC1CCCC2=C1N=N[N]2 + [H]; 428.3

### C=CC1CCNC(O)S1

C-O: C=CC1CCN[CH]S1 + [OH]; 372.2
C-H: [CH]=CC1CCNC(O)S1 + [H]; 466.7
C-H: C=[C]C1CCNC(O)S1 + [H]; 457.4
C-H: C=C[C]1CCNC(O)S1 + [H]; 340.0
C-H: C=CC1[CH]CNC(O)S1 + [H]; 415.2
C-H: C=CC1C[CH]NC(O)S1 + [H]; 390.4
N-H: C=CC1CC[N]C(O)S1 + [H]; 392.3
C-H: C=CC1CCN[C](O)S1 + [H]; 380.7